Computed geometry (gas phase, Å, at the energy minimum)

24
C8H10ClFN4
C 0.7519 -0.8607 -1.1116
H -1.5658 -0.9960 -3.5162
H -1.6405 -0.0372 1.0639
N 0.5857 0.9943 4.0438
C -0.2237 0.5077 3.1369
C 1.7741 1.3661 3.5634
H -0.9504 0.6203 -3.1939
N 1.3727 0.8353 1.4016
H -1.8565 -1.4062 -1.1210
C 0.1756 0.4152 1.7819
H -0.1385 1.0776 -0.7861
Cl -2.9688 0.6412 -1.2141
H -1.2067 0.1820 3.4559
C -1.5387 -0.4079 -1.4211
N 2.2088 1.3229 2.3357
C 0.4672 -0.9478 -2.6304
H 0.6684 -1.8422 -0.6430
N -0.6605 -0.1415 0.8449
C -0.3651 0.0282 -0.5651
H 1.7326 -0.4598 -0.8772
C -0.9672 -0.4056 -2.8274
H 1.1796 -0.3579 -3.2022
F 2.6158 1.8471 4.4593
H 0.5500 -1.9750 -2.9782
SMILES: Fc1ncc(N[C@H]2CCC[C@@H]2Cl)nn1

29
C13H13NO2
H -0.6341 1.2377 -0.3230
C 3.3773 0.4027 -2.4895
H -4.2932 -0.8319 3.2796
C 2.7316 -0.5586 -1.5182
C -2.1881 0.6427 1.0491
O 0.9269 -0.9898 -0.0672
C -4.5547 1.0735 2.3570
H 4.7717 -0.9991 -3.3301
C -2.6638 -0.3462 1.9351
H -0.1190 -2.5809 1.5575
H 1.5977 0.9286 -0.4564
H 0.7173 0.1561 -1.7779
C -0.7196 -1.6908 1.4347
H 5.0400 0.7041 -3.7930
H 5.4621 0.1219 -2.1691
O 2.8175 1.4207 -2.8348
N -4.1086 2.0357 1.5072
H -2.2439 -2.2900 2.7915
C -2.9729 1.8119 0.8877
C 4.7487 0.0354 -2.9896
C 1.4325 -0.0194 -0.9724
C -0.2499 -0.6920 0.5424
H 3.4290 -0.7708 -0.7051
C -3.8873 -0.0998 2.5948
C -0.9681 0.4614 0.3492
H 2.5645 -1.5092 -2.0304
C -1.8929 -1.5244 2.1128
H -5.4936 1.2858 2.8494
H -2.6273 2.5846 0.2087
SMILES: CC(=O)CCOc1ccc2ccncc2c1

36
C15H16N2O2S
N -0.3645 -0.0120 -2.3278
C -3.4472 1.9714 -2.3810
C 2.4834 -3.4753 1.2574
H 2.3071 -0.8647 3.4460
H 3.4636 -3.9310 1.3877
H 3.2036 -0.0309 1.0822
C -2.3939 1.1537 -2.8012
H 0.9149 -2.6877 2.5052
C -1.3968 1.4245 -0.6157
C -2.5438 2.2137 -0.3094
C -2.7164 2.7542 0.9887
C -0.3298 -0.5442 -3.6699
H -0.2714 0.2363 -4.4346
H 2.2119 -3.4770 3.4098
H -3.6014 3.3525 1.1491
C 0.8733 0.5562 0.2949
C -1.3470 0.8515 -1.9420
H 0.5452 -1.1821 -3.7557
C 2.4884 -0.8170 1.3046
H -1.2142 -1.1501 -3.8644
C -1.8162 2.5062 1.9852
C 2.6939 -1.4931 2.6454
H 0.5359 0.1274 -1.9018
H -2.4084 0.7610 -3.8052
H 0.0323 1.5218 2.4870
O 1.6568 0.7502 -0.6105
O 1.1692 -0.2338 1.3368
C 1.9928 -2.8417 2.5526
C -0.6895 1.7167 1.7083
H 1.7958 -4.2213 0.8680
S 2.6248 -2.1129 0.0490
H -4.2461 2.2000 -3.0771
H -1.9605 2.9105 2.9766
N -3.5520 2.4965 -1.1827
H 3.7646 -1.6347 2.7984
C -0.4582 1.2053 0.4463
SMILES: CNc1ccnc2cccc(C(=O)O[C@H]3CCCS3)c12

21
C7H11NO2
H -1.5175 -0.9268 -0.6371
C 1.6769 2.9810 -0.7245
C -0.4076 -0.8552 1.2434
H -0.3290 3.2130 -0.8778
H 2.6716 1.3386 0.1528
C -0.3697 -2.8090 -0.4351
C 0.5089 1.0728 0.2496
H -0.0339 -1.5752 1.9695
O -0.6270 1.4689 0.0276
C -1.6543 -2.9087 0.3389
H -2.5569 -3.1549 -0.1978
H 0.5381 -3.1283 0.0550
C 1.7217 1.7782 -0.0975
H -1.6037 -3.3002 1.3445
H 0.6153 4.5336 -1.5278
H -1.1214 -0.1890 1.7244
O 0.7556 -0.0985 0.8663
H -0.4024 -2.9922 -1.4976
H 2.6050 3.4831 -0.9630
N 0.5600 3.6342 -1.0973
C -1.0298 -1.5654 0.0837
SMILES: N/C=C\C(=O)OCC1CC1